## Reaction thermochemistry, computed (gas phase, 298.15 K, machine-learned potential, ±3 kJ/mol)

{"reaction": "CC(CCCl)OC=O + CCB(O)O → CC(CCCl)OC(=O)CB(O)O + methane (C)", "reaction_enthalpy_kj_per_mol": -63, "gibbs_energy_of_reaction_kj_per_mol": -51, "log10_k": 8.9}
{"reaction": "C=CC(C)OC(=O)CB(O)O + hydrogen chloride (Cl) → CC(CCCl)OC(=O)CB(O)O", "reaction_enthalpy_kj_per_mol": -66, "gibbs_energy_of_reaction_kj_per_mol": -21, "log10_k": 3.7}
{"reaction": "CC(O)CCCl + O=C(O)CB(O)O → CC(CCCl)OC(=O)CB(O)O + water (O)", "reaction_enthalpy_kj_per_mol": -14, "gibbs_energy_of_reaction_kj_per_mol": -6, "log10_k": 1.0}
{"reaction": "CC(CCO)OC(=O)CB(O)O + hydrogen chloride (Cl) → CC(CCCl)OC(=O)CB(O)O + water (O)", "reaction_enthalpy_kj_per_mol": -29, "gibbs_energy_of_reaction_kj_per_mol": -32, "log10_k": 5.5}
{"reaction": "CB(O)O + CC(=O)OC(C)CCCl → CC(CCCl)OC(=O)CB(O)O + methane (C)", "reaction_enthalpy_kj_per_mol": -22, "gibbs_energy_of_reaction_kj_per_mol": -7, "log10_k": 1.2}
{"reaction": "CC(CCCl)OC(=O)C(Cl)B(O)O + hydrogen chloride (Cl) → CC(CCCl)OC(=O)CB(O)O + chlorine (ClCl)", "reaction_enthalpy_kj_per_mol": 97, "gibbs_energy_of_reaction_kj_per_mol": 91, "log10_k": -15.9}
{"reaction": "CC(Cl)(CCCl)OC(=O)CB(O)O + hydrogen chloride (Cl) → CC(CCCl)OC(=O)CB(O)O + chlorine (ClCl)", "reaction_enthalpy_kj_per_mol": 114, "gibbs_energy_of_reaction_kj_per_mol": 109, "log10_k": -19.1}
{"reaction": "CSc1cc(Cl)c(Cl)[nH]1 + hydrogen chloride (Cl) → CSc1ccc(Cl)[nH]1 + chlorine (ClCl)", "reaction_enthalpy_kj_per_mol": 111, "gibbs_energy_of_reaction_kj_per_mol": 109, "log10_k": -19.1}
{"reaction": "CS(=O)c1ccc(Cl)[nH]1 + water (O) → CSc1ccc(Cl)[nH]1 + hydrogen peroxide (OO)", "reaction_enthalpy_kj_per_mol": 218, "gibbs_energy_of_reaction_kj_per_mol": 212, "log10_k": -37.1}
{"reaction": "CSc1[nH]c(Cl)cc1Cl + hydrogen chloride (Cl) → CSc1ccc(Cl)[nH]1 + chlorine (ClCl)", "reaction_enthalpy_kj_per_mol": 123, "gibbs_energy_of_reaction_kj_per_mol": 122, "log10_k": -21.3}
{"reaction": "CSc1cc([N+](=O)[O-])c(Cl)[nH]1 + water (O) → CSc1ccc(Cl)[nH]1 + nitric acid (O[N+](=O)[O-])", "reaction_enthalpy_kj_per_mol": 122, "gibbs_energy_of_reaction_kj_per_mol": 117, "log10_k": -20.4}
{"reaction": "CSc1[nH]c(Cl)cc1[N+](=O)[O-] + water (O) → CSc1ccc(Cl)[nH]1 + nitric acid (O[N+](=O)[O-])", "reaction_enthalpy_kj_per_mol": 128, "gibbs_energy_of_reaction_kj_per_mol": 121, "log10_k": -21.1}
{"reaction": "ClCSc1ccc(Cl)[nH]1 + hydrogen chloride (Cl) → CSc1ccc(Cl)[nH]1 + chlorine (ClCl)", "reaction_enthalpy_kj_per_mol": 126, "gibbs_energy_of_reaction_kj_per_mol": 123, "log10_k": -21.6}
{"reaction": "CC(=O)Nc1cnc([N+](=O)[O-])cc1NC(C)=O + water (O) → CC(=O)Nc1ccncc1NC(C)=O + nitric acid (O[N+](=O)[O-])", "reaction_enthalpy_kj_per_mol": 117, "gibbs_energy_of_reaction_kj_per_mol": 111, "log10_k": -19.5}
{"reaction": "CC(=O)Nc1cnccc1NC(=O)CCl + hydrogen chloride (Cl) → CC(=O)Nc1ccncc1NC(C)=O + chlorine (ClCl)", "reaction_enthalpy_kj_per_mol": 107, "gibbs_energy_of_reaction_kj_per_mol": 102, "log10_k": -17.9}
{"reaction": "ethane (CC) + CC(=O)Nc1cnccc1NC=O → CC(=O)Nc1ccncc1NC(C)=O + methane (C)", "reaction_enthalpy_kj_per_mol": -38, "gibbs_energy_of_reaction_kj_per_mol": -38, "log10_k": 6.6}
{"reaction": "CC(=O)Nc1ccncc1NC(=O)CCl + hydrogen chloride (Cl) → CC(=O)Nc1ccncc1NC(C)=O + chlorine (ClCl)", "reaction_enthalpy_kj_per_mol": 109, "gibbs_energy_of_reaction_kj_per_mol": 104, "log10_k": -18.2}
{"reaction": "CC(=O)Nc1cncc(Cl)c1NC(C)=O + hydrogen chloride (Cl) → CC(=O)Nc1ccncc1NC(C)=O + chlorine (ClCl)", "reaction_enthalpy_kj_per_mol": 115, "gibbs_energy_of_reaction_kj_per_mol": 112, "log10_k": -19.6}
{"reaction": "CC(=O)Nc1cncc([N+](=O)[O-])c1NC(C)=O + water (O) → CC(=O)Nc1ccncc1NC(C)=O + nitric acid (O[N+](=O)[O-])", "reaction_enthalpy_kj_per_mol": 110, "gibbs_energy_of_reaction_kj_per_mol": 102, "log10_k": -17.9}
{"reaction": "CC(=O)Nc1cnccc1N + acetic acid (CC(=O)O) → CC(=O)Nc1ccncc1NC(C)=O + water (O)", "reaction_enthalpy_kj_per_mol": -1, "gibbs_energy_of_reaction_kj_per_mol": 4, "log10_k": -0.7}
{"reaction": "CC(=O)Nc1ccncc1N + acetic acid (CC(=O)O) → CC(=O)Nc1ccncc1NC(C)=O + water (O)", "reaction_enthalpy_kj_per_mol": -10, "gibbs_energy_of_reaction_kj_per_mol": -5, "log10_k": 0.9}
{"reaction": "C#CC1CCC(Cl)C(S)N1 + hydrogen chloride (Cl) → C#CC1CCCC(S)N1 + chlorine (ClCl)", "reaction_enthalpy_kj_per_mol": 124, "gibbs_energy_of_reaction_kj_per_mol": 122, "log10_k": -21.4}
{"reaction": "acetylene (C#C) + CC1CCCC(S)N1 → C#CC1CCCC(S)N1 + methane (C)", "reaction_enthalpy_kj_per_mol": -20, "gibbs_energy_of_reaction_kj_per_mol": -20, "log10_k": 3.5}
{"reaction": "C=CC1CCCC(S)N1 → C#CC1CCCC(S)N1 + hydrogen ([H][H])", "reaction_enthalpy_kj_per_mol": 174, "gibbs_energy_of_reaction_kj_per_mol": 138, "log10_k": -24.1}
{"reaction": "C#CC1(Cl)CCCC(S)N1 + hydrogen chloride (Cl) → C#CC1CCCC(S)N1 + chlorine (ClCl)", "reaction_enthalpy_kj_per_mol": 136, "gibbs_energy_of_reaction_kj_per_mol": 134, "log10_k": -23.4}